**Bird cut from calcium oxide, Ca16O16, heated, 1.5 ps at each temperature, calculated**

| temperature (K) | bonds left from before heating | pieces | outcome |
| --- | --- | --- | --- |
| 300 | 100% | 1 | bends but holds |
| 700 | 94% | 1 | bends but holds |
| 1100 | 93% | 1 | bends but holds |
| 1600 | 93% | 1 | bends but holds |
| 2200 | 91% | 1 | bends but holds |

---

**Bracelet cut from magnesium oxide, Mg19O19, heated, 1.5 ps at each temperature**

{"temperature (K)": "300", "bonds left from before heating": "100%", "pieces": "1", "outcome": "holds its shape"}
{"temperature (K)": "700", "bonds left from before heating": "96%", "pieces": "1", "outcome": "bends but holds"}
{"temperature (K)": "1100", "bonds left from before heating": "92%", "pieces": "1", "outcome": "bends but holds"}
{"temperature (K)": "1600", "bonds left from before heating": "86%", "pieces": "1", "outcome": "bends but holds"}
{"temperature (K)": "2200", "bonds left from before heating": "71%", "pieces": "1", "outcome": "rearranges"}

---

**Dumbbell cut from potassium bromide, K20Br20, heated, 1.5 ps at each temperature**

| temperature (K) | bonds left from before heating | pieces | outcome |
| --- | --- | --- | --- |
| 300 | 99% | 1 | bends but holds |
| 700 | 93% | 1 | bends but holds |
| 1100 | 75% | 1 | rearranges |
| 1600 | 56% | 1 | loses its order |
| 2200 | 43% | 1 | loses its order |

---

**Giraffe cut from silver chloride, Ag28Cl28**

Root-mean-square spreads of the atoms along three axes (Å): as cut 7.2 × 3.8 × 1.7, relaxed 4.8 × 2.6 × 2.0

Energy released: 15.8 eV, ±2%

As cut (Å):
Ag (-10.78, -0.01, 0.01); Ag (-8.12, -2.72, -5.41); Cl (-8.10, -2.69, -2.69); Ag (-8.11, -2.75, 0.05); Cl (-8.14, 0.06, -5.43); Ag (-8.11, -0.01, -2.71); Cl (-8.09, -0.01, -0.01); Ag (-8.12, 0.00, 2.71); Ag (-8.08, 2.68, -5.40); Cl (-8.09, 2.69, -2.71); Ag (-8.09, 2.71, -0.05); Cl (-8.08, 2.69, 2.66); Ag (-5.40, 0.02, -0.01); Cl (-5.40, 0.00, 2.69); Cl (-5.42, 2.69, -0.02); Ag (-5.38, 2.71, 2.70); Cl (-2.69, -0.01, 0.06); Ag (-2.68, -0.01, 2.67); Ag (-2.69, 2.69, 0.01); Cl (-2.68, 2.72, 2.71); Ag (-0.02, 0.00, 0.02); Cl (0.01, 0.02, 2.72); Cl (-0.04, 2.68, -0.05); Ag (-0.04, 2.67, 2.71); Cl (2.70, 0.01, 0.01); Ag (2.70, 0.03, 2.71); Ag (2.73, 2.67, 0.01); Cl (2.69, 2.72, 2.74); Cl (5.35, -2.69, -5.42); Ag (5.39, -2.68, -2.69); Cl (5.36, -2.73, -0.01); Ag (5.39, 0.02, -5.39); Cl (5.39, -0.03, -2.70); Ag (5.39, 0.01, 0.03); Cl (5.42, -0.01, 2.69); Ag (5.40, -0.00, 5.38); Cl (5.44, -0.05, 8.09); Cl (5.40, 2.68, -5.39); Ag (5.41, 2.71, -2.71); Cl (5.42, 2.70, 0.00); Ag (5.40, 2.69, 2.72); Cl (5.38, 2.69, 5.41); Cl (8.07, 0.00, -0.00); Ag (8.10, 0.00, 2.71); Cl (8.14, -0.01, 5.41); Ag (8.12, 0.00, 8.10); Cl (8.10, 0.02, 10.82); Ag (8.09, 0.02, 13.48); Ag (8.09, 2.70, 0.03); Cl (8.09, 2.67, 2.66); Ag (8.10, 2.70, 5.41); Cl (8.09, 2.70, 8.08); Ag (8.11, 2.65, 10.79); Cl (8.10, 2.70, 13.49); Cl (10.81, -0.00, 13.50); Ag (10.79, 2.72, 13.53)

Relaxed (Å):
Ag -3.87 -1.95 -0.57
Ag -2.86 -0.92 -5.06
Cl -2.62 -3.25 -5.37
Ag -3.54 -2.90 -3.12
Cl -3.58 1.26 -4.53
Ag -1.75 -1.01 -2.25
Cl -4.16 -1.85 1.96
Ag -3.55 0.33 3.93
Ag -4.48 -0.12 -2.71
Cl -6.25 -0.59 -1.06
Ag -5.22 0.55 0.84
Cl -4.80 2.07 2.75
Ag -1.94 -2.14 2.91
Cl -2.66 -1.22 5.56
Cl -2.75 1.01 -0.57
Ag -2.85 2.88 1.53
Cl -1.06 -2.41 -0.13
Ag -0.36 -0.49 5.51
Ag -0.92 -0.07 0.97
Cl -0.82 1.25 3.19
Ag 1.28 -2.38 1.03
Cl 0.43 -2.49 3.40
Cl -1.13 4.08 0.33
Ag 0.69 3.11 2.00
Cl 1.48 0.95 0.36
Ag 1.64 -0.11 2.97
Ag 1.75 4.97 -0.06
Cl 1.61 5.58 2.34
Cl 0.02 0.42 -3.27
Ag 2.10 -0.16 -2.11
Cl 3.00 -2.28 -0.76
Ag -0.46 2.37 -1.57
Cl 4.64 0.49 -1.79
Ag 4.45 -0.66 0.32
Cl 3.92 -1.58 2.48
Ag 3.19 2.73 5.37
Cl 1.97 0.13 5.79
Cl 1.52 3.98 -2.27
Ag 3.37 2.61 -1.23
Cl 4.58 4.51 0.03
Ag 3.94 5.10 2.79
Cl 3.14 2.18 3.04
Cl 6.31 0.53 1.30
Ag 5.19 0.31 3.71
Cl 5.96 0.89 5.96
Ag 3.72 0.55 7.47
Cl 4.86 0.30 9.70
Ag 6.96 -0.38 8.74
Ag 5.62 2.90 1.61
Cl 6.18 4.56 3.61
Ag 5.96 3.62 5.88
Cl 3.74 3.59 7.54
Ag 5.82 2.44 8.75
Cl 7.64 3.93 7.89
Cl 9.18 -0.54 7.93
Ag 8.59 1.75 7.70

---

**Ladder cut from lithium fluoride, Li17F17**

Root-mean-square spreads of the atoms along three axes (Å): as cut 4.8 × 3.0 × 0.0, relaxed 4.3 × 2.1 × 0.4

Energy released: 18.4 eV, ±2%

---

**Snowman cut from germanium, Ge58H56, heated, 1.5 ps at each temperature**

temperature (K)  bonds left from before heating  pieces  outcome
300              100%                            1       holds its shape
700              100%                            1       holds its shape
1100             100%                            1       holds its shape
1600             100%                            1       holds its shape
2200             94%                             1       holds its shape